Reaction enthalpies from bond strengths, computed (isolated molecules, 298.15 K, bond dissociation enthalpies in kcal/mol, ±0.5 kcal/mol)

N#CC=CC=CC=O + OO -> O=CO + N#CC=CC=CO
Broken: C-C in N#CC=CC=CC=O 97.3, O-O in OO 50.1
Formed: C-O in O=CO 109.2, C-O in N#CC=CC=CO 111.8
ΔH = 147.4 - 221.0 = -73.6 kcal/mol